Geometry (calculated, isolated molecules, Å, at the energy minimum)

16
C4H9NOSi
H -0.123 -0.854 2.455
C -0.682 -0.190 -1.513
H 2.387 0.222 0.035
H 2.799 -1.235 1.918
H -1.125 -0.466 -3.477
H -2.010 0.818 -2.739
O 0.093 -1.129 -1.431
H 0.069 -1.527 0.816
Si 1.969 -0.128 1.402
N -1.265 0.151 -2.699
C 0.155 -0.630 1.425
H 2.163 1.049 2.277
C -0.691 0.472 0.894
C -1.051 0.688 -0.380
H -1.659 1.555 -0.605
H -1.027 1.203 1.621

Structure: NC(=O)/C=C\C[SiH3]

20
C8H9NOS
C 0.107 1.826 -0.239
O 3.797 -0.386 0.201
C -1.967 0.701 0.789
C -1.163 1.037 -0.265
H -3.821 -0.934 -1.486
H 1.804 -2.831 0.186
C 1.418 -0.313 0.034
N 2.667 -2.338 0.306
C -3.096 -0.367 -0.928
H 3.527 -2.854 0.341
H -3.829 -0.461 1.098
H 2.300 1.553 -0.101
C 1.360 1.011 -0.101
S -1.768 0.361 -1.727
H 0.062 2.530 0.595
H 0.191 2.443 -1.138
H -1.766 1.024 1.800
H 0.518 -0.916 0.045
C 2.737 -0.984 0.179
C -3.078 -0.104 0.411

Structure: NC(=O)/C=C/Cc1cccs1

16
C5H7NO3
O 0.576 2.866 0.957
H -0.586 1.429 2.651
H 1.918 0.726 -1.161
H -0.900 -3.563 -0.299
C -0.050 1.847 0.741
H -1.100 0.246 1.475
C -0.156 1.240 -0.657
O -0.094 -3.127 -0.603
C -0.239 -1.820 -0.323
C 0.947 -1.051 -0.734
H -1.115 0.746 -0.780
H -0.066 2.065 -1.359
O -1.236 -1.391 0.216
N -0.701 1.143 1.696
H 1.829 -1.636 -0.948
C 0.974 0.281 -0.872

Structure: NC(=O)C/C=C\C(=O)O

16
C5H6F3NO
H 1.190 -0.745 1.691
N -0.987 -1.643 -1.255
F 0.348 2.648 -0.295
O 0.761 -2.861 -0.491
H -1.558 -2.466 -1.328
C 0.103 0.993 1.377
C -0.537 1.993 0.468
H 2.051 -0.675 -0.639
H -1.426 -0.742 -1.298
H 0.672 0.300 -1.170
C 0.261 -1.784 -0.740
H -0.018 1.198 2.430
F -1.213 2.906 1.165
F -1.417 1.424 -0.386
C 0.776 -0.074 0.949
C 0.993 -0.474 -0.478

Structure: NC(=O)C/C=C\C(F)(F)F

20
C7H11NO
N -0.530 -1.526 -2.532
C -1.619 -1.795 -1.768
C -0.477 -0.438 0.061
C -1.764 -0.936 -0.519
H -2.318 -1.541 0.196
H -0.408 -2.036 -3.387
H 1.569 -0.343 1.970
H 1.715 2.012 -0.034
H 1.710 2.730 2.327
H 3.015 0.696 1.607
H 0.188 -1.184 0.484
H -0.781 1.576 -0.377
C 1.144 1.385 0.639
C -0.108 0.845 0.063
C 1.940 0.619 1.653
H -2.403 -0.093 -0.792
H 0.140 -0.835 -2.255
C 1.164 1.833 2.081
H 0.264 1.666 2.654
O -2.443 -2.635 -2.071

Structure: NC(=O)C/C=C/C1CC1

20
C7H11NO
H 0.409 -2.960 -0.414
H -1.239 -1.940 1.088
H -0.716 2.608 1.179
C 0.628 0.935 0.602
C 0.239 2.392 0.724
H 1.091 1.676 2.641
H 0.523 3.050 -0.082
C 1.318 1.836 1.598
C -0.488 -1.786 -1.907
C -0.309 -0.081 1.108
C 0.223 -1.899 -0.563
C -0.496 -1.310 0.613
H 1.198 0.676 -0.277
N -1.347 -0.743 -2.027
H -1.841 -0.631 -2.893
H 2.339 2.117 1.390
H 1.198 -1.429 -0.701
H -1.584 -0.179 -1.233
H -0.897 0.220 1.970
O -0.251 -2.553 -2.819

Structure: NC(=O)C/C=C\C1CC1